A relaxed molecule: calculated positions (Å); atoms in the order of the SMILES, hydrogens last

atom x y z
O1 -1.337 -3.292 -0.766
C2 -1.067 -2.127 -0.563
C3 -0.827 -1.582 0.794
C4 -0.422 -0.308 0.971
C5 0.019 0.634 -0.066
C6 -0.393 1.972 0.010
C7 0.000 2.891 -0.947
C8 0.833 2.488 -1.989
C9 1.242 3.507 -3.012
F10 1.870 4.547 -2.446
F11 2.065 3.001 -3.932
F12 0.180 4.006 -3.657
C13 1.279 1.177 -2.065
C14 0.877 0.258 -1.101
C15 -1.125 -2.512 1.905
C16 -0.758 -2.211 3.328
C17 0.018 -3.245 2.567
H18 -1.042 -1.406 -1.392
H19 -0.414 0.084 1.982
H20 -1.037 2.283 0.821
H21 -0.334 3.917 -0.889
H22 1.943 0.876 -2.860
H23 1.255 -0.754 -1.141
H24 -2.011 -3.112 1.750
H25 -1.440 -2.549 4.093
H26 -0.260 -1.280 3.552
H27 1.014 -2.979 2.246
H28 -0.127 -4.287 2.808

Bonds of each atom but hydrogen, with their lengths:
O1: C2 1.213
C2: O1 1.213, C3 1.482, H18 1.099
C3: C2 1.482, C4 1.348, C15 1.479
C4: C3 1.348, C5 1.469, H19 1.084
C5: C4 1.469, C6 1.402, C14 1.396
C6: C5 1.402, C7 1.384, H20 1.081
C7: C6 1.384, C8 1.394, H21 1.081
C8: C7 1.394, C9 1.501, C13 1.387
C9: C8 1.501, F10 1.340, F11 1.334, F12 1.339
F10: C9 1.340
F11: C9 1.334
F12: C9 1.339
C13: C8 1.387, C14 1.391, H22 1.079
C14: C5 1.396, C13 1.391, H23 1.081
C15: C3 1.479, C16 1.500, C17 1.511, H24 1.081
C16: C15 1.500, C17 1.500, H25 1.079, H26 1.079
C17: C15 1.511, C16 1.500, H27 1.080, H28 1.079

Double bonds: O1=C2, C3=C4
Aromatic bonds: C5:C6, C5:C14, C6:C7, C7:C8, C8:C13, C13:C14

SMILES: O=C/C(=C\c1ccc(C(F)(F)F)cc1)C1CC1